Dissociation curves, computed (gas phase, molecules kept rigid in the shapes that they have in contact, zero with the same shapes far apart, ±0.1 kcal/mol):

**F[C@@H](Cl)CS and Oc1ccccc1 (phenol), S···C**

distance (Å): energy (kcal/mol)
2.99: -4.1
3.19: -6.6
3.39: -7.2
3.59: -6.9
3.79: -6.1
4.09: -4.7
4.39: -3.5
4.89: -2.1
5.39: -1.3
6.39: -0.5
7.39: -0.2
9.39: -0.1

**CC(C)CC=S and NC=O (formamide), S···H**

2.15: -4.2
2.35: -6.8
2.55: -7.4
2.75: -7.1
2.95: -6.3
3.25: -5.1
3.55: -3.9
4.05: -2.5
4.55: -1.7
5.55: -0.8
6.55: -0.4
8.55: -0.2

**CC(N)=O (acetamide) and C#N (hydrogen cyanide), O···H**

1.55: -3.4
1.75: -6.9
1.95: -7.7
2.15: -7.3
2.35: -6.5
2.65: -5.2
2.95: -4.0
3.45: -2.7
3.95: -1.9
4.95: -1.0
5.95: -0.6
7.95: -0.3

**COC=O (methyl formate) and CS(C)(=O)=O (dimethyl sulfone), O···S**

3.18: -4.5
3.38: -6.5
3.58: -7.0
3.78: -6.7
3.98: -6.0
4.28: -4.9
4.58: -3.8
5.08: -2.5
5.58: -1.7
6.58: -0.8
7.58: -0.5
9.58: -0.2

**CC(=O)[C@@H](C)Cl and ClC(Cl)Cl (chloroform), Cl···Cl**

3.65: -3.3
3.85: -5.0
4.05: -5.4
4.25: -5.1
4.45: -4.6
4.75: -3.6
5.05: -2.8
5.55: -1.7
6.05: -1.1
7.05: -0.5
8.05: -0.2
10.05: -0.1

**C/C=C/Cl and CC(N)=O (acetamide), Cl···C**

3.44: -3.1
3.64: -4.6
3.84: -5.0
4.04: -4.8
4.24: -4.3
4.54: -3.5
4.84: -2.8
5.34: -1.8
5.84: -1.2
6.84: -0.6
7.84: -0.3
9.84: -0.1